Reaction enthalpies from bond strengths, computed (isolated molecules, 298.15 K, bond dissociation enthalpies in kJ/mol, ±2 kJ/mol)

C#Cc1nnnn1CO + [H][H] → C#Cc1nnn[nH]1 + CO: ΔH -21 kJ/mol
  broken: N-C in C#Cc1nnnn1CO 389, H-H in [H][H] 435
  formed: N-H in C#Cc1nnn[nH]1 443, C-H in CO 402